Vibrations, computed (isolated molecules, harmonic):

CC(=O)[C@]1(N)C[C@H](/N=C/c2nn[nH]n2)[C@H]1C, C9H14N6O:

Harmonic vibrations (cm^-1): 26, 36, 46, 63, 108, 110, 142, 170, 192, 206, 233, 257, 274, 290, 326, 352, 385, 413, 450, 485, 517, 562, 617, 620, 635, 732, 737, 764, 810, 863, 889, 922, 942, 964, 968, 992, 1027, 1041, 1056, 1063, 1066, 1092, 1120, 1126, 1162, 1187, 1200, 1221, 1238, 1267, 1270, 1278, 1302, 1310, 1336, 1357, 1380, 1397, 1410, 1418, 1472, 1478, 1484, 1492, 1498, 1512, 1544, 1670, 1710, 1752, 3025, 3035, 3045, 3060, 3067, 3076, 3106, 3118, 3128, 3144, 3163, 3482, 3559, 3655
Zero-point energy: 638.2 kJ/mol
Entropy at 298.15 K (vibrations below 60 cm^-1 counted as 60): 530.1 J/(mol K)
Rotational constants (GHz): 1.455, 0.203, 0.193

CC(=O)[C@]1(N)C[C@H](/N=C\c2nn[nH]n2)[C@H]1C, C9H14N6O:

Harmonic vibrations (cm^-1): 24, 45, 54, 64, 91, 144, 153, 175, 190, 219, 228, 242, 267, 295, 331, 360, 412, 418, 451, 527, 567, 576, 610, 621, 634, 723, 736, 761, 795, 853, 886, 915, 936, 947, 964, 987, 1024, 1038, 1048, 1056, 1065, 1081, 1109, 1121, 1162, 1185, 1201, 1217, 1233, 1256, 1267, 1268, 1303, 1306, 1334, 1353, 1396, 1397, 1413, 1422, 1468, 1473, 1480, 1491, 1499, 1512, 1529, 1669, 1692, 1751, 3035, 3045, 3064, 3075, 3080, 3106, 3119, 3126, 3141, 3142, 3163, 3483, 3559, 3652
Zero-point energy: 638.9 kJ/mol
Entropy at 298.15 K (vibrations below 60 cm^-1 counted as 60): 526.1 J/(mol K)
Rotational constants (GHz): 1.185, 0.258, 0.251

CC(=O)[C@]1(N)C[C@@H](/N=C/c2nn[nH]n2)[C@@H]1C, C9H14N6O:

Harmonic vibrations (cm^-1): 28, 40, 46, 71, 106, 112, 143, 158, 207, 226, 240, 274, 278, 301, 316, 358, 374, 411, 456, 493, 552, 557, 608, 618, 642, 699, 737, 764, 807, 834, 854, 892, 930, 949, 971, 1002, 1041, 1053, 1060, 1068, 1084, 1092, 1123, 1126, 1147, 1188, 1199, 1207, 1216, 1234, 1270, 1274, 1291, 1304, 1337, 1372, 1388, 1404, 1414, 1420, 1462, 1469, 1476, 1484, 1505, 1508, 1544, 1664, 1709, 1758, 3024, 3033, 3050, 3054, 3063, 3072, 3109, 3113, 3126, 3147, 3167, 3492, 3578, 3656
Zero-point energy: 637.8 kJ/mol
Entropy at 298.15 K (vibrations below 60 cm^-1 counted as 60): 527.2 J/(mol K)
Rotational constants (GHz): 1.611, 0.202, 0.197

CC(=O)[C@]1(N)C[C@@H](/N=C\c2nn[nH]n2)[C@H]1C, C9H14N6O:

Harmonic vibrations (cm^-1): 29, 43, 58, 60, 105, 144, 165, 172, 206, 218, 255, 262, 275, 301, 326, 344, 374, 455, 502, 543, 573, 585, 612, 616, 661, 709, 736, 761, 788, 824, 859, 892, 931, 935, 956, 1000, 1025, 1030, 1033, 1058, 1068, 1070, 1091, 1125, 1157, 1169, 1204, 1207, 1224, 1243, 1258, 1265, 1287, 1337, 1347, 1376, 1380, 1399, 1413, 1420, 1466, 1470, 1477, 1485, 1494, 1502, 1512, 1665, 1696, 1763, 3034, 3054, 3058, 3085, 3092, 3109, 3126, 3127, 3131, 3133, 3165, 3492, 3581, 3655
Zero-point energy: 639.0 kJ/mol
Entropy at 298.15 K (vibrations below 60 cm^-1 counted as 60): 522.3 J/(mol K)
Rotational constants (GHz): 0.944, 0.323, 0.266